**Enthalpies of isomers, computed (isolated molecules, 298.15 K, ±1.6 kJ/mol)**

C10H10FNO

isomer,relative enthalpy (kJ/mol)
O=C1N[C@H](F)[C@@H]1Cc1ccccc1,4
O=C1N[C@H](F)[C@H]1Cc1ccccc1,0

C5H2N2OS

isomer,relative enthalpy (kJ/mol)
N#Cc1nc(C=O)cs1,9
N#Cc1csc(C=O)n1,0

C7H7NO

isomer,relative enthalpy (kJ/mol)
CC#CCC#CC(N)=O,33
NC#CCc1ccco1,0

C17H26ClF2N2OP

isomer,relative enthalpy (kJ/mol)
C=CC[C@](CO)(CC(C)(C)[C@@H](Cl)C(F)F)c1ccnnc1P(C)C,6
C=CC[C@](CO)(CC(C)(C)[C@H](Cl)C(F)F)c1ccnnc1P(C)C,0

C6H13NS2

isomer,relative enthalpy (kJ/mol)
CS/C=C/N(C)CSC,91
CS[C@H]1CCN(SC)C1,64
C=CCCSSCCN,53
CN[C@H]1CC[C@H](S)CS1,0

C15H27NOS

isomer,relative enthalpy (kJ/mol)
C(C[C@H]1CCOCS1)C[C@H]1CCC[C@@H]2NCC[C@@H]12,9
C(C[C@H]1CCOCS1)C[C@H]1CCC[C@H]2NCC[C@H]12,5
C(C[C@H]1CCOCS1)C[C@H]1CCC[C@@H]2NCC[C@H]12,0